Reaction enthalpies from bond strengths (calculated, gas phase, 298.15 K, bond dissociation enthalpies in kJ/mol, ±2 kJ/mol):

C=COCC(=C)C(=O)OC + OO (hydrogen peroxide) → COC(=O)O + C=COCC(=C)O
Broken: C-C in C=COCC(=C)C(=O)OC 437.8, O-O in OO (hydrogen peroxide) 209.5
Formed: C-O in COC(=O)O 468.3, C-O in C=COCC(=C)O 462.6
ΔH = 647.3 - 930.9 = -283.6 kJ/mol

C=COCC(=C)C(C)(C)C + Cl (hydrogen chloride) → C=C(CCl)C(C)(C)C + C=CO (vinyl alcohol)
Broken: C-O in C=COCC(=C)C(C)(C)C 215.4, Cl-H in Cl (hydrogen chloride) 431.1
Formed: C-Cl in C=C(CCl)C(C)(C)C 293.4, O-H in C=CO (vinyl alcohol) 357.9
ΔH = 646.5 - 651.3 = -4.8 kJ/mol

C=COCC(=C)C(C)=O + Cl (hydrogen chloride) → C=C(CCl)C(C)=O + C=CO (vinyl alcohol)
Broken: C-O in C=COCC(=C)C(C)=O 223.4, Cl-H in Cl (hydrogen chloride) 431.1
Formed: C-Cl in C=C(CCl)C(C)=O 299.0, O-H in C=CO (vinyl alcohol) 357.9
ΔH = 654.5 - 656.9 = -2.4 kJ/mol